## Computed isomers (gas phase, 298.15 K)

### C15H18N2O5 (±0.3 kcal/mol)

isomer	relative enthalpy (kcal/mol)
CC[C@@H]1[C@H](C(C)=O)CO[C@H]1C(=O)Oc1ncncc1C(C)=O	0.5
CC[C@@H]1[C@@H](C(=O)Oc2ncncc2C(C)=O)OC[C@H]1C(C)=O	0.1
CC[C@@H]1[C@@H](C(C)=O)CO[C@@H]1C(=O)Oc1ncncc1C(C)=O	0.0
CC[C@H]1[C@@H](C(=O)Oc2ncncc2C(C)=O)OC[C@H]1C(C)=O	4.3

### C15H29N3O4S2 (±0.3 kcal/mol)

isomer	relative enthalpy (kcal/mol)
O=S(=O)(N[C@@H]1CCNCS1)[C@@H]1CCC[C@@H](O[C@H]2CC[C@@H](O)CC2)N1	0.0
O=S(=O)(N[C@@H]1CCNCS1)[C@@H]1CCC[C@H](O[C@H]2CC[C@H](O)CC2)N1	0.5
O=S(=O)(N[C@@H]1CCNCS1)[C@@H]1CCC[C@H](O[C@H]2CC[C@@H](O)CC2)N1	3.1

### C10H8ClN5O3S2 (±0.3 kcal/mol)

isomer	relative enthalpy (kcal/mol)
CN(C(=O)O)c1sc(/N=C/c2ncns2)nc1C(=O)CCl	0.0
CN(C(=O)O)c1sc(/N=C\c2ncns2)nc1C(=O)CCl	3.4

### C10H11F3N2O (±0.3 kcal/mol)

isomer	relative enthalpy (kcal/mol)
NCC/C(=N\O)c1ccc(C(F)(F)F)cc1	0.0
NCC/C(=N/O)c1ccc(C(F)(F)F)cc1	2.1

### C5H12FNOSi (±0.19 kcal/mol)

isomer	relative enthalpy (kcal/mol)
CO/C(CCF)=N\C[SiH3]	2.8
CO/C(CCF)=N/C[SiH3]	0.0

### C10H15ClN4O2 (±0.3 kcal/mol)

isomer	relative enthalpy (kcal/mol)
NC(=O)n1ccnc1CO[C@@H]1CC[C@H](Cl)NC1	5.6
NC(=O)n1ccnc1CO[C@@H]1CC[C@@H](Cl)NC1	0.0

### C9H13NO4S (±0.7 kcal/mol)

isomer	relative enthalpy (kcal/mol)
O=S(=O)(NCCO)c1cccc(CO)c1	0.0
CC(=O)c1cc(S(C)(=O)=O)oc1N(C)C	17.3

### C6H7N3O2S (±0.2 kcal/mol)

isomer	relative enthalpy (kcal/mol)
Nc1sc(CC=O)nc1/C=N/O	0.0
Nc1sc(CC=O)nc1/C=N\O	2.9